# Calculated tautomers (gas phase, 298.15 K, from a machine-learned potential, ±0.4 kcal/mol)

tautomer A: tautomer B; ΔH (A to B) (kcal/mol); ΔG (A to B) (kcal/mol); B at equilibrium (%)
C=C(N)C(O)NCCC: CCCNC(=O)C(C)N; -26.7; -27.0; >99
CCCNC(O)=C(C)N: CCCNC(=O)C(C)N; -26.2; -25.6; >99
CCCNC(O)C(C)=N: CCCNC(=O)C(C)N; -24.3; -24.3; >99
CCCN=C(O)C(C)N: CCCNC(=O)C(C)N; -13.6; -13.9; >99
CCCNC(O)C(=N)F: CCCNC(=O)C(N)F; -20.1; -20.4; >99
CCCNC(O)=C(N)F: CCCNC(=O)C(N)F; -30.5; -30.8; >99
CCCN=C(O)C(N)F: CCCNC(=O)C(N)F; -14.9; -15.3; >99